Effects of one substituent, calculated (isolated molecules, 298.15 K, machine-learned potential, ±0.5 kcal/mol)

Bond dissociation enthalpy

{"substituent": "tert-butyl", "molecule": "CC(=O)Nc1ccnc(C(C)(C)C)c1", "product": "CC(=O)Nc1c[c]nc(C(C)(C)C)c1 + [H]", "bond_dissociation_enthalpy_kcal_per_mol": 106.7}
{"substituent": "vinyl", "molecule": "C=Cc1cc(NC(C)=O)ccn1", "product": "C=Cc1cc(NC(C)=O)c[c]n1 + [H]", "bond_dissociation_enthalpy_kcal_per_mol": 106.9}
{"substituent": "isopropyl", "molecule": "CC(=O)Nc1ccnc(C(C)C)c1", "product": "CC(=O)Nc1c[c]nc(C(C)C)c1 + [H]", "bond_dissociation_enthalpy_kcal_per_mol": 107.0}
{"substituent": "phenyl", "molecule": "CC(=O)Nc1ccnc(-c2ccccc2)c1", "product": "CC(=O)Nc1c[c]nc(-c2ccccc2)c1 + [H]", "bond_dissociation_enthalpy_kcal_per_mol": 107.0}
{"substituent": "cyclopropyl", "molecule": "CC(=O)Nc1ccnc(C2CC2)c1", "product": "CC(=O)Nc1c[c]nc(C2CC2)c1 + [H]", "bond_dissociation_enthalpy_kcal_per_mol": 107.1}
{"substituent": "methylthio", "molecule": "CSc1cc(NC(C)=O)ccn1", "product": "CSc1cc(NC(C)=O)c[c]n1 + [H]", "bond_dissociation_enthalpy_kcal_per_mol": 107.8}
{"substituent": "mercapto", "molecule": "CC(=O)Nc1ccnc(S)c1", "product": "CC(=O)Nc1c[c]nc(S)c1 + [H]", "bond_dissociation_enthalpy_kcal_per_mol": 108.0}
{"substituent": "acetyl", "molecule": "CC(=O)Nc1ccnc(C(C)=O)c1", "product": "CC(=O)Nc1c[c]nc(C(C)=O)c1 + [H]", "bond_dissociation_enthalpy_kcal_per_mol": 108.1}
{"substituent": "methoxy", "molecule": "COc1cc(NC(C)=O)ccn1", "product": "COc1cc(NC(C)=O)c[c]n1 + [H]", "bond_dissociation_enthalpy_kcal_per_mol": 108.1}
{"substituent": "carbamoyl", "molecule": "CC(=O)Nc1ccnc(C(N)=O)c1", "product": "CC(=O)Nc1c[c]nc(C(N)=O)c1 + [H]", "bond_dissociation_enthalpy_kcal_per_mol": 108.5}
{"substituent": "trifluoromethyl", "molecule": "CC(=O)Nc1ccnc(C(F)(F)F)c1", "product": "CC(=O)Nc1c[c]nc(C(F)(F)F)c1 + [H]", "bond_dissociation_enthalpy_kcal_per_mol": 108.5}
{"substituent": "nitro", "molecule": "CC(=O)Nc1ccnc([N+](=O)[O-])c1", "product": "CC(=O)Nc1c[c]nc([N+](=O)[O-])c1 + [H]", "bond_dissociation_enthalpy_kcal_per_mol": 109.2}

Deprotonation enthalpy

{"substituent": "nitro", "molecule": "O=[N+]([O-])CSCC(F)(F)F", "product": "O=[N+]([O-])[CH-]SCC(F)(F)F", "deprotonation_enthalpy_kcal_per_mol": 338.3}
{"substituent": "formyl", "molecule": "O=CCSCC(F)(F)F", "product": "O=C[CH-]SCC(F)(F)F", "deprotonation_enthalpy_kcal_per_mol": 345.5}
{"substituent": "methylsulfonyl", "molecule": "CS(=O)(=O)CSCC(F)(F)F", "product": "CS(=O)(=O)[CH-]SCC(F)(F)F", "deprotonation_enthalpy_kcal_per_mol": 346.8}
{"substituent": "carboxy", "molecule": "O=C(O)CSCC(F)(F)F", "product": "O=C(O)[CH-]SCC(F)(F)F", "deprotonation_enthalpy_kcal_per_mol": 347.7}
{"substituent": "acetyl", "molecule": "CC(=O)CSCC(F)(F)F", "product": "CC(=O)[CH-]SCC(F)(F)F", "deprotonation_enthalpy_kcal_per_mol": 347.8}
{"substituent": "cyano", "molecule": "N#CCSCC(F)(F)F", "product": "N#C[CH-]SCC(F)(F)F", "deprotonation_enthalpy_kcal_per_mol": 348.7}
{"substituent": "methoxycarbonyl", "molecule": "COC(=O)CSCC(F)(F)F", "product": "COC(=O)[CH-]SCC(F)(F)F", "deprotonation_enthalpy_kcal_per_mol": 351.1}
{"substituent": "carbamoyl", "molecule": "NC(=O)CSCC(F)(F)F", "product": "NC(=O)[CH-]SCC(F)(F)F", "deprotonation_enthalpy_kcal_per_mol": 354.0}
{"substituent": "methylsulfinyl", "molecule": "CS(=O)CSCC(F)(F)F", "product": "CS(=O)[CH-]SCC(F)(F)F", "deprotonation_enthalpy_kcal_per_mol": 354.1}